**Computed conformers (isolated molecules, atoms numbered as in the SMILES, hydrogens last, machine-learned potential, ±0.1 kcal/mol)**

NCC/N=C/C(N)=O

conformer: shape | energy above the lowest (kcal/mol)
- 1: H9-N1-C2-C3 -172°; N1-C2-C3-N4 -65°; C2-C3-N4-C5 117°; N4-C5-C6-N7 2°; C5-C6-N7-H16 -176° | 0.00
- 2: H9-N1-C2-C3 -52°; N1-C2-C3-N4 62°; C2-C3-N4-C5 126°; N4-C5-C6-N7 -2°; C5-C6-N7-H16 178° | 0.83
- 3: H9-N1-C2-C3 -77°; N1-C2-C3-N4 -70°; C2-C3-N4-C5 105°; N4-C5-C6-N7 2°; C5-C6-N7-H16 -179° | 1.16
- 4: H9-N1-C2-C3 -59°; N1-C2-C3-N4 177°; C2-C3-N4-C5 120°; N4-C5-C6-N7 0°; C5-C6-N7-H16 0° | 1.26

NCC/N=C\C(N)=O

- 1: H9-N1-C2-C3 -79°; N1-C2-C3-N4 60°; C2-C3-N4-C5 -110°; N4-C5-C6-N7 57°; C5-C6-N7-H16 179°; hydrogen bond N7-H···N1 2.03 Å | 0.00
- 2: H9-N1-C2-C3 -45°; N1-C2-C3-N4 -62°; C2-C3-N4-C5 106°; N4-C5-C6-N7 151°; C5-C6-N7-H16 -177° | 4.11

NCC/N=C/CC(=O)O

- 1: H10-N1-C2-C3 -75°; N1-C2-C3-N4 63°; C2-C3-N4-C5 -114°; N4-C5-C6-C7 -4°; C5-C6-C7-O8 -176°; hydrogen bond O9-H···N4 1.73 Å | 0.00
- 2: H10-N1-C2-C3 -82°; N1-C2-C3-N4 -70°; C2-C3-N4-C5 97°; N4-C5-C6-C7 -6°; C5-C6-C7-O8 -174°; hydrogen bond O9-H···N4 1.72 Å | 0.79
- 3: H10-N1-C2-C3 68°; N1-C2-C3-N4 -67°; C2-C3-N4-C5 102°; N4-C5-C6-C7 102°; C5-C6-C7-O8 -12° | 0.86
- 4: H10-N1-C2-C3 68°; N1-C2-C3-N4 -64°; C2-C3-N4-C5 109°; N4-C5-C6-C7 115°; C5-C6-C7-O8 137° | 1.92
- 5: H10-N1-C2-C3 -175°; N1-C2-C3-N4 64°; C2-C3-N4-C5 127°; N4-C5-C6-C7 127°; C5-C6-C7-O8 1° | 1.93

NCC/N=C/CF

- 1: H8-N1-C2-C3 -175°; N1-C2-C3-N4 -64°; C2-C3-N4-C5 121°; N4-C5-C6-F7 136° | 0.00
- 2: H8-N1-C2-C3 -174°; N1-C2-C3-N4 -65°; C2-C3-N4-C5 117°; N4-C5-C6-F7 132° | 0.01
- 3: H8-N1-C2-C3 -71°; N1-C2-C3-N4 64°; C2-C3-N4-C5 -118°; N4-C5-C6-F7 136° | 0.06
- 4: H8-N1-C2-C3 51°; N1-C2-C3-N4 -61°; C2-C3-N4-C5 -127°; N4-C5-C6-F7 -139° | 0.62
- 5: H8-N1-C2-C3 61°; N1-C2-C3-N4 -177°; C2-C3-N4-C5 -113°; N4-C5-C6-F7 141° | 1.42

NCC/N=C/[SiH3]

- 1: H7-N1-C2-C3 67°; N1-C2-C3-N4 -64°; C2-C3-N4-C5 121° | 0.00
- 2: H7-N1-C2-C3 -65°; N1-C2-C3-N4 -61°; C2-C3-N4-C5 -128° | 0.55
- 3: H7-N1-C2-C3 59°; N1-C2-C3-N4 -177°; C2-C3-N4-C5 -120° | 1.40
- 4: H7-N1-C2-C3 76°; N1-C2-C3-N4 71°; C2-C3-N4-C5 -106° | 1.41

NCC/N=C\[SiH3]

- 1: H7-N1-C2-C3 69°; N1-C2-C3-N4 -64°; C2-C3-N4-C5 124° | 0.00
- 2: H7-N1-C2-C3 153°; N1-C2-C3-N4 -73°; C2-C3-N4-C5 87° | 0.25
- 3: H7-N1-C2-C3 -175°; N1-C2-C3-N4 63°; C2-C3-N4-C5 137° | 0.31
- 4: H7-N1-C2-C3 -66°; N1-C2-C3-N4 -61°; C2-C3-N4-C5 -133° | 0.48
- 5: H7-N1-C2-C3 -60°; N1-C2-C3-N4 176°; C2-C3-N4-C5 107° | 1.27